# Enthalpies of homolysis (computed, gas phase, 298.15 K, some bonds left out, ±0.6 kcal/mol)

## C#Cc1ccccc1C#N

bond  radicals formed                        enthalpy of homolysis (kcal/mol)
C-C   [C]#C + N#Cc1[c]cccc1                  140.2
C-C   C#Cc1[c]cccc1 + [C]#N                  133.7
C-H   [C]#Cc1ccccc1C#N + hydrogen atom, [H]  132.7
C-H   C#Cc1ccc[c]c1C#N + hydrogen atom, [H]  114.6
C-H   C#Cc1[c]cccc1C#N + hydrogen atom, [H]  114.6
C-H   C#Cc1cc[c]cc1C#N + hydrogen atom, [H]  113.7
C-H   C#Cc1c[c]ccc1C#N + hydrogen atom, [H]  113.3

## CC(=O)Nc1ccc(CO)cn1

bond  radicals formed                                  enthalpy of homolysis (kcal/mol)
C-H   CC(=O)Nc1[c]cc(CO)cn1 + hydrogen atom, [H]       114.2
C-H   CC(=O)Nc1c[c]c(CO)cn1 + hydrogen atom, [H]       112.3
C-N   CC([NH])=O + OCc1cc[c]nc1                        110.6
C-H   CC(=O)Nc1ccc(CO)[c]n1 + hydrogen atom, [H]       107.8
O-H   CC(=O)Nc1ccc(C[O])cn1 + hydrogen atom, [H]       105.2
N-H   CC(=O)[N]c1ccc(CO)cn1 + hydrogen atom, [H]       104.0
C-C   CC(=O)Nc1cc[c]cn1 + [CH2]O                       100.3
C-H   [CH2]C(=O)Nc1ccc(CO)cn1 + hydrogen atom, [H]     98.0
C-C   methyl radical, [CH3] + O=[C]Nc1ccc(CO)cn1       88.8
C-N   acetyl radical, C[C]=O + [NH]c1ccc(CO)cn1        86.8
C-H   CC(=O)Nc1ccc([CH]O)cn1 + hydrogen atom, [H]      83.4
C-O   [CH2]c1ccc(NC(C)=O)nc1 + hydroxyl radical, [OH]  80.7

## CCCNC(=O)c1cccc(C(N)=O)c1

bond  radicals formed                                       enthalpy of homolysis (kcal/mol)
C-H   CCCNC(=O)c1c[c]cc(C(N)=O)c1 + hydrogen atom, [H]      113.0
C-H   CCCNC(=O)c1cc[c]c(C(N)=O)c1 + hydrogen atom, [H]      111.0
C-H   CCCNC(=O)c1[c]ccc(C(N)=O)c1 + hydrogen atom, [H]      110.9
N-H   CCCNC(=O)c1cccc(C([NH])=O)c1 + hydrogen atom, [H]     110.7
C-H   CCCNC(=O)c1[c]c(C(N)=O)ccc1 + hydrogen atom, [H]      110.3
N-H   CCC[N]C(=O)c1cccc(C(N)=O)c1 + hydrogen atom, [H]      106.4
C-C   CCCN[C]=O + NC(=O)c1c[c]ccc1                          101.7
C-H   [CH2]CCNC(=O)c1cccc(C(N)=O)c1 + hydrogen atom, [H]    101.4
C-C   CCCNC(=O)c1c[c]ccc1 + N[C]=O                          101.1
C-H   C[CH]CNC(=O)c1cccc(C(N)=O)c1 + hydrogen atom, [H]     99.4
C-N   CCCNC(=O)c1cccc([C]=O)c1 + amino radical, [NH2]       98.6
C-N   CCC[NH] + NC(=O)c1cccc([C]=O)c1                       97.1
C-N   [CH2]CC + [NH]C(=O)c1cccc(C(N)=O)c1                   95.3
C-H   CC[CH]NC(=O)c1cccc(C(N)=O)c1 + hydrogen atom, [H]     92.7
C-C   methyl radical, [CH3] + [CH2]CNC(=O)c1cccc(C(N)=O)c1  90.6
C-C   ethyl radical, [CH2]C + [CH2]NC(=O)c1cccc(C(N)=O)c1   82.4

## NC(C(=O)OCBr)C1CC1

bond  radicals formed                             enthalpy of homolysis (kcal/mol)
C-H   NC(C(=O)OCBr)C1[CH]C1 + hydrogen atom, [H]  109.9
C-H   NC([C]1CC1)C(=O)OCBr + hydrogen atom, [H]   107.0
N-H   [NH]C(C(=O)OCBr)C1CC1 + hydrogen atom, [H]  101.4
C-H   NC(C(=O)O[CH]Br)C1CC1 + hydrogen atom, [H]  100.0
C-O   NC([C]=O)C1CC1 + [O]CBr                     96.1
C-C   N[CH]C1CC1 + O=[C]OCBr                      86.6
C-C   N[CH]C(=O)OCBr + [CH]1CC1                   78.4
C-H   N[C](C(=O)OCBr)C1CC1 + hydrogen atom, [H]   77.0
C-N   amino radical, [NH2] + O=C([CH]C1CC1)OCBr   76.8
C-Br  [CH2]OC(=O)C(N)C1CC1 + bromine atom, [Br]   68.1

## CC=CC(C=O)c1ccc(N)cc1

bond  radicals formed                                  enthalpy of homolysis (kcal/mol)
C-H   CC=CC(C=O)c1c[c]c(N)cc1 + hydrogen atom, [H]     113.2
C-H   CC=CC(C=O)c1[c]cc(N)cc1 + hydrogen atom, [H]     112.6
C-H   CC=[C]C(C=O)c1ccc(N)cc1 + hydrogen atom, [H]     108.7
C-H   C[C]=CC(C=O)c1ccc(N)cc1 + hydrogen atom, [H]     108.0
C-N   CC=CC(C=O)c1cc[c]cc1 + amino radical, [NH2]      104.5
C-C   methyl radical, [CH3] + [CH]=CC(C=O)c1ccc(N)cc1  102.1
N-H   CC=CC(C=O)c1ccc([NH])cc1 + hydrogen atom, [H]    91.2
C-H   CC=CC([C]=O)c1ccc(N)cc1 + hydrogen atom, [H]     89.4
C-H   [CH2]C=CC(C=O)c1ccc(N)cc1 + hydrogen atom, [H]   87.5
C-C   CC=C[CH]C=O + Nc1cc[c]cc1                        81.8
C-C   [CH]=CC + Nc1ccc([CH]C=O)cc1                     80.0
C-H   CC=C[C](C=O)c1ccc(N)cc1 + hydrogen atom, [H]     73.7
C-C   CC=C[CH]c1ccc(N)cc1 + formyl radical, [CH]=O     60.9

## CN(C)C(CC=O)Cc1ccncc1

bond  radicals formed                                  enthalpy of homolysis (kcal/mol)
C-H   CN(C)C(CC=O)Cc1[c]cncc1 + hydrogen atom, [H]     113.2
C-H   CN(C)C(CC=O)Cc1c[c]ncc1 + hydrogen atom, [H]     107.3
C-C   [CH2]C(CC=O)N(C)C + [c]1ccncc1                   103.5
C-H   CN(C)[C](CC=O)Cc1ccncc1 + hydrogen atom, [H]     92.5
C-H   [CH2]N(C)C(CC=O)Cc1ccncc1 + hydrogen atom, [H]   92.3
C-H   CN(C)C([CH]C=O)Cc1ccncc1 + hydrogen atom, [H]    91.9
C-H   CN(C)C(C[C]=O)Cc1ccncc1 + hydrogen atom, [H]     89.8
C-H   CN(C)C([CH]c1ccncc1)CC=O + hydrogen atom, [H]    89.6
C-C   [CH2]C(Cc1ccncc1)N(C)C + formyl radical, [CH]=O  84.7
C-N   C[N]C + O=CC[CH]Cc1ccncc1                        77.8
C-N   methyl radical, [CH3] + C[N]C(CC=O)Cc1ccncc1     77.2
C-C   CN(C)[CH]Cc1ccncc1 + [CH2]C=O                    74.1
C-C   CN(C)[CH]CC=O + [CH2]c1ccncc1                    68.9